Calculated reaction enthalpies from bond strengths (gas phase, 298.15 K, bond dissociation enthalpies in kcal/mol, from a machine-learned potential, ±0.5 kcal/mol)

CSCN=C=S + hydrogen fluoride (F) → fluoromethane (CF) + S=C=NCS: ΔH 14.1 kcal/mol
  broken: C-S in CSCN=C=S 75.6, F-H in hydrogen fluoride (F) 136.3
  formed: C-F in fluoromethane (CF) 110.3, S-H in S=C=NCS 87.5

N#CCC(=O)C(O)[N+](=O)[O-] + chloromethane (CCl) → nitromethane (C[N+](=O)[O-]) + N#CCC(=O)C(O)Cl: ΔH -3.8 kcal/mol
  broken: N-C in N#CCC(=O)C(O)[N+](=O)[O-] 37.7, C-Cl in chloromethane (CCl) 83.6
  formed: N-C in nitromethane (C[N+](=O)[O-]) 60.5, C-Cl in N#CCC(=O)C(O)Cl 64.6

C=Cc1cc(SC)no1 + methane (C) → CSc1cc(C)on1 + ethylene (C=C): ΔH 6.0 kcal/mol
  broken: C-C in C=Cc1cc(SC)no1 124.2, C-H in methane (C) 104.7
  formed: C-C in CSc1cc(C)on1 112.4, C-H in ethylene (C=C) 110.5

C=Cc1ncc(Cl)cn1 + bromine (BrBr) → C=CBr + Clc1cnc(Br)nc1: ΔH 4.3 kcal/mol
  broken: C-C in C=Cc1ncc(Cl)cn1 116.0, Br-Br in bromine (BrBr) 46.0
  formed: C-Br in C=CBr 79.8, C-Br in Clc1cnc(Br)nc1 77.9